**Reaction enthalpies from bond strengths (calculated, isolated molecules, 298.15 K, bond dissociation enthalpies in kJ/mol, machine-learned potential, ±2 kJ/mol)**

CN=C(CC(=O)O)OC + [H][H] -> CN=CCC(=O)O + CO
Broken: C-O in CN=C(CC(=O)O)OC 397.2, H-H in [H][H] 435.4
Formed: C-H in CN=CCC(=O)O 407.9, O-H in CO 438.1
ΔH = 832.6 - 846.0 = -13.4 kJ/mol

N#CCNC(=O)CN + OO -> N#CCNC(=O)CO + NO
Broken: C-N in N#CCNC(=O)CN 355.6, O-O in OO 209.5
Formed: C-O in N#CCNC(=O)CO 383.1, N-O in NO 265.9
ΔH = 565.1 - 649.0 = -83.9 kJ/mol

CC(C)CC=CCC=O + BrBr -> CC(C)CC=CBr + O=CCBr
Broken: C-C in CC(C)CC=CCC=O 392.4, Br-Br in BrBr 192.5
Formed: C-Br in CC(C)CC=CBr 340.1, C-Br in O=CCBr 256.4
ΔH = 584.9 - 596.5 = -11.6 kJ/mol

C=CC(C=O)OC + OO -> O + C=CC(OC)C(=O)O
Broken: H-C in C=CC(C=O)OC 370.9, O-O in OO 209.5
Formed: H-O in O 496.4, C-O in C=CC(OC)C(=O)O 450.0
ΔH = 580.4 - 946.4 = -366.0 kJ/mol

CC1(NO)CC1 + Br -> CC1(NO)CC1Br + [H][H]
Broken: C-H in CC1(NO)CC1 457.3, Br-H in Br 364.7
Formed: C-Br in CC1(NO)CC1Br 324.7, H-H in [H][H] 435.4
ΔH = 822.0 - 760.1 = 61.9 kJ/mol

CC(C)(C)n1cnnc1 + OO -> CC(C)(C)n1cnnc1O + O
Broken: C-H in CC(C)(C)n1cnnc1 491.3, O-O in OO 209.5
Formed: C-O in CC(C)(C)n1cnnc1O 498.7, H-O in O 496.4
ΔH = 700.8 - 995.1 = -294.3 kJ/mol